Proton affinities (calculated, isolated molecules, 298.15 K, ±2 kJ/mol)

C#CC(C)OS(C)(=O)=O

{"ion_formed": "C#CC(C)OS(C)(=O)=[OH+]", "atom": "O", "proton_affinity_kj_per_mol": 814}
{"ion_formed": "C#CC(C)[OH+]S(C)(=O)=O", "atom": "O", "proton_affinity_kj_per_mol": 749}

CC(Br)OS(C)(=O)=O

{"ion_formed": "CC(Br)OS(C)(=O)=[OH+]", "atom": "O", "proton_affinity_kj_per_mol": 785}
{"ion_formed": "CC(Br)[OH+]S(C)(=O)=O", "atom": "O", "proton_affinity_kj_per_mol": 716}